Geometry, computed (isolated molecules, Å, at the energy minimum)

**O=C(Cc1ccccc1)C[C@H](O)[N+](=O)[O-], C10H11NO4**

26
C10H11NO4
C 2.7133 1.4750 0.0516
H 1.2347 -2.0805 1.0955
C 1.2947 1.3607 -1.8882
O -3.5254 -0.8419 0.6197
C -1.2180 -0.7859 1.4096
H -1.4423 -1.4116 2.2763
O -2.3689 0.7057 -1.2068
C 1.3239 -0.4686 -0.3106
H 2.6291 -0.2152 1.3731
C 2.2569 0.2253 0.4567
H 2.5732 3.0224 -1.4284
O -1.4825 -2.3213 -0.3987
H -2.8361 0.5808 1.8559
H 3.4401 2.0023 0.6531
C 0.8469 0.1077 -1.4884
C 2.2296 2.0457 -1.1197
H 0.9848 -2.5912 -0.5867
O -1.5277 1.9703 0.3475
C -0.7116 -1.7067 0.3125
N -2.1122 0.9736 -0.0494
H 0.1105 -0.4167 -2.0841
H -0.4506 -0.0691 1.6970
H -3.1495 -1.5119 0.0271
H 0.9038 1.8053 -2.7918
C 0.7836 -1.8060 0.1397
C -2.5002 -0.0485 1.0374

Rotational constants (GHz): 1.007, 0.489, 0.408

**C=C[C@H]1SCc2ncc(C(=C)NC)nc2N1CC, C13H18N4S**

36
C13H18N4S
H 2.5024 2.9010 -2.3936
C -2.2776 -1.8533 -0.4184
N -0.7550 -0.8358 1.2506
C -0.2860 1.4787 3.0316
H 0.5980 0.9462 -5.1970
H 1.3306 3.4557 -0.6417
H -0.1333 -2.0531 -0.3105
H 1.7898 -2.2128 3.9018
H -2.2480 -0.9761 -1.0616
C 0.0637 1.4496 1.5784
C -1.2099 -0.9817 2.6125
H -0.5419 -1.8358 4.5183
H -2.4300 -2.7372 -1.0373
H -2.0980 -1.6190 2.5978
C 1.0912 -1.7926 3.1937
C 1.9741 2.1942 -3.0110
C 1.0363 1.3875 -2.4769
H -0.9872 -2.8631 0.9952
H -3.1306 -1.7555 0.2533
N 0.1187 0.3296 -0.5319
C -0.9809 -1.9721 0.3666
C 0.7185 0.1010 -4.5192
C 0.6936 1.4300 -1.0344
H 0.0895 -0.7093 -4.8770
H 2.2241 2.1565 -4.0593
S -1.8235 0.5776 3.3159
C -0.1825 -1.5907 3.5261
N 0.3024 0.4650 -3.1891
C 0.9176 2.5440 -0.2384
H -0.0622 -0.2697 -2.6049
H -0.4355 2.5095 3.3423
H 1.7670 -0.2148 -4.5572
C -0.1919 0.3122 0.7651
H 1.4582 -1.5450 2.2069
N 0.5971 2.5431 1.0595
H 0.5013 1.0361 3.6437

Rotational constants (GHz): 0.677, 0.258, 0.216